**Heats of reaction, calculated (isolated molecules, 298.15 K, machine-learned potential, ±3 kJ/mol)**

reaction,ΔH (kJ/mol)
COC(=O)Nc1ncns1 + O ⇌ O=C(O)Nc1ncns1 + CO,21
CNC(=O)Nc1ncns1 + O ⇌ O=C(O)Nc1ncns1 + CN,25
O=C(O)Nc1nc(Cl)ns1 + Cl ⇌ O=C(O)Nc1ncns1 + ClCl,115
Nc1ncns1 + O=C(O)O ⇌ O=C(O)Nc1ncns1 + O,-22